# Heats of reaction (calculated, isolated molecules, 298.15 K, from a machine-learned potential, ±0.03 eV)

reaction	type	reaction enthalpy (eV)
CC(=O)c1csc(C)n1 + chlorine, ClCl -> CC(=O)c1nc(C)sc1Cl + hydrogen chloride, Cl	chlorination of the aromatic ring	-0.961
CC(=O)c1csc(C)n1 + chlorine, ClCl -> Cc1nc(C(=O)CCl)cs1 + hydrogen chloride, Cl	chlorination of a saturated carbon	-1.055
CC(=O)c1csc(F)n1 + chlorine, ClCl -> O=C(CCl)c1csc(F)n1 + hydrogen chloride, Cl	chlorination of a saturated carbon	-1.032
CC(=O)c1csc(F)n1 + nitric acid, O[N+](=O)[O-] -> CC(=O)c1nc(F)sc1[N+](=O)[O-] + water, O	nitration of the aromatic ring with nitric acid	-0.693
CC(=O)c1csc(N)n1 + hydrogen cyanide, C#N -> CC(O)(C#N)c1csc(N)n1	addition of hydrogen cyanide to the carbonyl group	-0.365
CC(=O)c1csc(N)n1 + nitric acid, O[N+](=O)[O-] -> CC(=O)c1nc(N)sc1[N+](=O)[O-] + water, O	nitration of the aromatic ring with nitric acid	-0.829
CC(=O)c1csc(O)n1 + methane, C -> acetaldehyde, CC=O + Cc1csc(O)n1	exchange of groups with methane	0.404
CC(=O)c1csc(O)n1 + methylamine, CN -> CN=C(C)c1csc(O)n1 + water, O	imine formation with methylamine	-0.021